# Electron affinities of radicals, computed (gas phase, 298.15 K, machine-learned potential, ±2 kJ/mol)

radical: anion; electron affinity (kJ/mol)
C#Cc1ccc2nc(C([CH2])=O)[nH]c2c1: C#Cc1ccc2nc(C([CH2-])=O)[nH]c2c1; 251
[C]#Cc1ccc2nc(C(C)=O)[nH]c2c1: [C-]#Cc1ccc2nc(C(C)=O)[nH]c2c1; 327
[C]#Cc1ccc2nc(C#N)[nH]c2c1: [C-]#Cc1ccc2nc(C#N)[nH]c2c1; 344
C#Cc1ccc2c(c1)[N]C(C(C)=O)=N2: C#Cc1ccc2nc(C(C)=O)[n-]c2c1; 357
C#Cc1ccc2c(c1)[N]C(C#N)=N2: C#Cc1ccc2nc(C#N)[n-]c2c1; 387